Computed bond lengths and angles of c1ccc2c(c1)C[C@@H]1CCNCC[C@H]1CS2 (gas phase, atoms numbered as in the SMILES, hydrogens last)

bond: length (Å)
C1:C2: 1.390
C2:C3: 1.389
C3:C4: 1.394
C4:C5: 1.400
C5:C6: 1.396
C5-C7: 1.502
C7-C8: 1.544
C8-C9: 1.537
C9-C10: 1.529
C10-N11: 1.456
N11-C12: 1.454
C12-C13: 1.528
C13-C14: 1.537
C14-C15: 1.531
C15-S16: 1.811
C6:C1: 1.390
C14-C8: 1.540
S16-C4: 1.763

angle: value (degrees)
C2-C1-C6: 119.9
C1-C2-C3: 119.6
C2-C3-C4: 120.3
C3-C4-C5: 120.7
C3-C4-S16: 119.2
C5-C4-S16: 120.1
C4-C5-C6: 118.0
C4-C5-C7: 122.0
C6-C5-C7: 119.9
C5-C6-C1: 121.5
C5-C7-C8: 117.5
C7-C8-C9: 108.1
C7-C8-C14: 113.1
C9-C8-C14: 109.7